Enthalpies of isomers (calculated, isolated molecules, 298.15 K, machine-learned potential, ±1.2 kJ/mol)

C11H10N2O5

isomer,relative enthalpy (kJ/mol)
O=C1NC(=O)[C@H](c2ccc([N+](=O)[O-])cc2)[C@H]1CO,0.0
O=C1NC(=O)[C@H](c2ccc([N+](=O)[O-])cc2)[C@@H]1CO,8.4

C8H13NO3

isomer,relative enthalpy (kJ/mol)
CC(=O)[C@H]1C[C@@H](N(C)C)C(=O)O1,0.0
CC(=O)[C@H]1C[C@H](N(C)C)C(=O)O1,2.3

C18H26ClNO2S2

isomer,relative enthalpy (kJ/mol)
CC(C)(C)[C@H]1C[C@H]2[C@@H](Cl)CCC[C@@]2(S(=O)(=O)Nc2ccccc2)S1,0.0
CC(C)(C)[C@H]1C[C@@H]2[C@H](Cl)CCC[C@]2(S(=O)(=O)Nc2ccccc2)S1,0.4
CC(C)(C)[C@H]1C[C@H]2[C@H](Cl)CCC[C@]2(S(=O)(=O)Nc2ccccc2)S1,5.7
CC(C)(C)[C@H]1C[C@H]2[C@@H](Cl)CCC[C@]2(S(=O)(=O)Nc2ccccc2)S1,27.6